Computed geometry (isolated molecules, Å, at the energy minimum):

40
C13H20N2O4S
H -2.169 -1.005 1.638
H -3.817 2.116 -1.416
N 2.887 -1.283 1.196
C 2.139 -1.268 2.297
N 0.100 -2.190 0.778
H -2.572 -0.052 -1.955
H -2.236 2.915 -1.503
H 5.258 0.858 2.239
H -2.383 -1.651 0.014
O -0.215 -1.809 3.198
C 3.556 0.267 3.421
H -3.594 0.498 0.232
O -0.760 0.228 -3.922
C -1.941 -0.832 0.587
H 0.023 -0.100 1.014
H 4.582 -0.543 0.303
H 0.914 0.895 -3.012
H -1.638 0.591 -4.072
H 1.026 -0.588 -1.159
H -2.120 1.311 0.731
C -0.163 1.062 -2.949
C -0.435 -0.874 0.386
C -2.153 0.763 -1.354
H -0.216 1.537 -0.882
C -0.063 -0.590 -1.060
H -0.350 2.113 -3.181
C -0.628 0.750 -1.528
H 3.814 0.871 4.279
C 4.359 0.263 2.289
C -2.810 2.043 -1.836
O 1.202 -3.687 2.382
O -2.888 2.014 -3.263
H 1.734 -0.551 4.274
H -3.308 2.819 -3.568
S 0.719 -2.352 2.265
H -0.453 -1.386 -1.702
C -2.509 0.498 0.109
C 2.408 -0.516 3.431
C 3.983 -0.522 1.204
H 0.718 -2.613 0.097
SMILES: O=S(=O)(N[C@@H]1CC[C@@H](CO)[C@H](CO)C1)c1ccccn1

40
C13H20N2O4S
C 0.258 0.972 0.403
C 1.918 -1.250 1.329
H 3.345 2.077 -0.703
H 3.561 -0.053 0.637
H -3.022 -0.669 -4.851
H -2.093 0.741 1.038
C -3.082 -2.120 -3.258
H 3.278 2.637 1.777
H 0.388 -0.576 2.712
H 2.494 -1.787 2.084
N -1.738 -0.199 1.159
C -0.346 -0.388 0.716
H 3.201 0.178 3.094
H -3.197 -2.977 -3.906
C 0.463 -1.127 1.772
C 2.275 2.168 -0.502
O -2.364 -2.583 0.960
H -3.076 -3.249 -1.405
C -2.878 -1.137 -1.108
H 0.175 1.614 1.283
H 0.021 -2.109 1.938
S -2.850 -1.272 0.674
H 1.844 1.249 2.770
C -2.834 0.234 -2.915
H -2.751 1.244 -3.294
O 2.043 3.190 0.476
C 2.787 0.875 2.363
H -0.314 1.446 -0.399
C -3.022 -2.282 -1.880
H -0.340 -0.985 -0.205
O -4.112 -0.821 1.157
N -2.780 0.099 -1.588
H 1.961 -1.853 0.416
H 1.764 2.440 -1.429
C 1.724 0.840 -0.012
C -2.986 -0.839 -3.786
O 3.728 1.925 2.247
C 2.564 0.113 1.055
H 2.238 4.040 0.078
H 1.752 0.191 -0.896
SMILES: O=S(=O)(N[C@@H]1CC[C@H](CO)[C@H](CO)C1)c1ccccn1

46
C19H22ClNO2S
H 0.589 -3.143 4.858
Cl -1.319 -4.182 3.989
C -1.427 0.499 -0.673
C -0.001 -2.955 3.967
C 0.156 1.764 -2.167
C 1.506 2.421 -2.246
N 0.606 -1.956 0.479
H -4.750 1.154 -0.308
H -2.002 -1.427 2.229
C -0.140 1.275 -0.739
C -2.615 1.206 -0.482
O -0.578 -3.250 -1.245
H -0.212 2.138 -0.074
H -0.624 2.462 -2.474
O 0.849 -1.310 -1.863
C -0.150 -2.426 1.635
H -2.795 -2.605 -0.961
H -2.560 2.279 -0.345
C -3.930 -0.803 -0.638
H 0.120 0.906 -2.837
C -0.934 -1.336 2.414
C -2.765 -1.535 -0.824
C -3.851 0.573 -0.461
C 2.899 4.401 -2.246
C 0.778 -3.066 2.671
C 3.916 2.224 -2.337
H -4.886 -1.305 -0.630
C -1.528 -0.891 -0.841
H 1.685 -2.462 2.769
H 2.559 0.556 -2.338
H 1.066 -4.081 2.410
H 1.176 -1.135 0.633
H 0.709 0.681 -0.407
H -0.638 -0.341 2.082
C 1.640 3.807 -2.215
H 0.753 4.427 -2.175
H 0.175 -0.853 4.224
C -0.596 -1.554 3.901
H -0.834 -3.184 1.260
H -1.451 -1.437 4.561
H 4.799 1.603 -2.391
H 2.986 5.479 -2.228
S -0.099 -1.932 -0.994
H 5.018 4.069 -2.332
C 4.040 3.610 -2.305
C 2.658 1.634 -2.307
SMILES: O=S(=O)(N[C@@H]1CC[C@@H](Cl)C1)c1ccccc1CCc1ccccc1

27
C7H11FN4O2S2
O 3.445 -0.066 -0.912
C 2.597 1.425 0.981
H -0.155 0.186 -2.170
H -2.381 0.865 -1.391
N 1.645 2.043 1.657
S 2.367 2.692 2.958
C -2.514 -1.070 0.536
C -0.256 -0.278 -0.209
H -2.755 -2.148 -1.319
H -2.807 -0.088 0.914
H -0.412 0.744 0.159
H -3.054 -1.821 1.111
C -2.907 -1.144 -0.922
F -4.259 -0.848 -1.048
H -2.385 -0.223 -2.789
H -0.725 -2.269 0.382
H 1.478 -1.460 -0.393
C -2.116 -0.144 -1.738
C -1.007 -1.256 0.680
H 4.788 1.077 1.164
S 2.241 0.600 -0.539
N 3.892 2.207 2.688
H -0.697 -1.111 1.714
N 1.173 -0.540 -0.102
N -0.695 -0.443 -1.587
O 1.612 1.557 -1.388
C 3.886 1.512 1.563
SMILES: O=S(=O)(N[C@@H]1CC[C@@H](F)CN1)c1cnsn1